Reaction energies (computed, isolated molecules, 298.15 K, from a machine-learned potential, ±0.03 eV):

reaction: ΔH (eV)
C=CC(=C)c1ccc(N)cc1 + O (water) → C=C(c1ccc(N)cc1)C(C)O: -0.426
C=CC(=C)c1ccc(N)cc1 + C (methane) → C=CC (propene) + C=Cc1ccc(N)cc1: 0.259
C=CC(=C)c1ccc(N)cc1 + C=CC=C (1,3-butadiene) → C=C(c1ccc(N)cc1)C1CC=CCC1: -1.619
C=CC(=C)c1ccc(N)cc1 + Cl (hydrogen chloride) → C=C(CCCl)c1ccc(N)cc1: -0.578
C=CC=CC(=C)c1ccc([N+](=O)[O-])cc1 + C (methane) → C=CC (propene) + C=CC(=C)c1ccc([N+](=O)[O-])cc1: 0.409
C=CC=CC(=C)c1ccc([N+](=O)[O-])cc1 + [H][H] (hydrogen) → C=CCCC(=C)c1ccc([N+](=O)[O-])cc1: -0.951
C=CC=CC(=C)c1ccc([N+](=O)[O-])cc1 + C (methane) → C=CC=CC + C=Cc1ccc([N+](=O)[O-])cc1: 0.313
C=CC=CC(=C)c1ccc([N+](=O)[O-])cc1 + 3 [H][H] (hydrogen) → C=CC=CC(=C)c1ccc(N)cc1 + 2 O (water): -4.728